Reaction energies, computed (gas phase, 298.15 K, ±0.04 eV):

| reaction | type | reaction enthalpy (eV) | Gibbs energy of reaction (eV) |
| --- | --- | --- | --- |
| CC(C)c1ccc2cccc(C(=O)O)c2c1 -> CC(C)c1ccc2ccccc2c1 + carbon dioxide (O=C=O) | loss of carbon dioxide | -0.277 | -0.749 |
| CC(C)c1ccc2cccc(C(=O)O)c2c1 + chlorine (ClCl) -> CC(C)c1cc(Cl)c2cccc(C(=O)O)c2c1 + hydrogen chloride (Cl) | chlorination of the aromatic ring | -1.262 | -1.236 |
| CC(C)c1ccc2cccc(C(=O)O)c2c1 + methanol (CO) -> COC(=O)c1cccc2ccc(C(C)C)cc12 + water (O) | esterification with methanol | -0.207 | -0.153 |
| CC(C)c1ccc2cccc(C(=O)O)c2c1 + nitric acid (O[N+](=O)[O-]) -> CC(C)c1ccc2c([N+](=O)[O-])ccc(C(=O)O)c2c1 + water (O) | nitration of the aromatic ring with nitric acid | -1.103 | -1.045 |